Proton affinities of NC(CCl)CC=O (computed, gas phase, 298.15 K, ±1.8 kJ/mol)

| ion formed | atom | proton affinity (kJ/mol) |
| --- | --- | --- |
| [NH3+]C(CCl)CC=O | N | 921.2 |